Tautomeric equilibria, computed (gas phase, 298.15 K, ±0.014 to 0.03 eV)

| tautomer A | tautomer B | ΔH (A to B) (eV) | ΔG (A to B) (eV) | B at equilibrium (%) |
| --- | --- | --- | --- | --- |
| C=C1NC(S(C)(=O)=O)=CS1 | Cc1nc(S(C)(=O)=O)cs1 | -0.964 | -0.987 | >99 |
| COCOC(O)=NCCl | COCOC(=O)NCCl | -0.857 | -0.862 | >99 |
| OC(F)=CC(F)(F)F | O=C(F)CC(F)(F)F | -0.829 | -0.848 | >99 |
| COC(O)=C1N=C2C=CC(=O)CC2=N1 | COC(=O)c1nc2ccc(O)cc2[nH]1 | -1.391 | -1.393 | >99 |
| COC(=O)C1=NC2=CCC(=O)CC2=N1 | COC(=O)c1nc2ccc(O)cc2[nH]1 | -1.413 | -1.378 | >99 |
| COC(O)=c1nc2c([nH]1)=CC(=O)C=C2 | COC(=O)c1nc2ccc(O)cc2[nH]1 | -1.693 | -1.671 | >99 |
| COC(=O)C1N=C2C=CC(=O)C=C2N1 | COC(=O)c1nc2ccc(O)cc2[nH]1 | -1.198 | -1.185 | >99 |
| OC=CC=C(O)O | O=C(O)CC=CO | -0.917 | -0.914 | >99 |
| O=CCC=C(O)O | O=C(O)CC=CO | -0.697 | -0.680 | >99 |
| O=CCCC(=O)O | O=C(O)CC=CO | 0.324 | 0.352 | <1 |
| COOC(O)=CC1CC1 | COOC(=O)CC1CC1 | -0.908 | -0.879 | >99 |
| CP(C)c1ccc(C=C(O)O)[nH]1 | CP(C)c1ccc(CC(=O)O)[nH]1 | -0.897 | -0.899 | >99 |
| Cc1ccc(C2=C(O)OCC2)cc1 | Cc1ccc(C2CCOC2=O)cc1 | -0.822 | -0.809 | >99 |
| C[Si](C)(C)CC(O)C(=O)c1ccc(C#N)cc1 | C[Si](C)(C)CC(=O)C(O)c1ccc(C#N)cc1 | -0.173 | -0.156 | >99 |
| C[Si](C)(C)CC(O)=C(O)c1ccc(C#N)cc1 | C[Si](C)(C)CC(=O)C(O)c1ccc(C#N)cc1 | -0.445 | -0.428 | >99 |
| C[Si](C)(C)C=C(O)C(O)c1ccc(C#N)cc1 | C[Si](C)(C)CC(=O)C(O)c1ccc(C#N)cc1 | -0.609 | -0.580 | >99 |
| O=C(O)CC=C(O)Cc1ccccc1 | O=C(O)CCC(O)=Cc1ccccc1 | -0.125 | -0.117 | 99 |
| OC(O)=CCC(O)=Cc1ccccc1 | O=C(O)CCC(O)=Cc1ccccc1 | -1.073 | -1.064 | >99 |
| O=C(O)CCC(=O)Cc1ccccc1 | O=C(O)CCC(O)=Cc1ccccc1 | 0.309 | 0.347 | <1 |
| O=C(CC=C(O)O)Cc1ccccc1 | O=C(O)CCC(O)=Cc1ccccc1 | -0.666 | -0.658 | >99 |
| CSc1cncc(C(=N)O)c1 | CSc1cncc(C(N)=O)c1 | -0.518 | -0.533 | >99 |
| NCOC=C(O)O | NCOCC(=O)O | -0.979 | -1.011 | >99 |